Enthalpies of homolysis, calculated (gas phase, 298.15 K, some bonds left out, ±0.5 kcal/mol)

C=CC=CC(OC=C)C(C)(C)C:

bond: radicals formed | enthalpy of homolysis (kcal/mol)
C-O: C=CC=C[CH]C(C)(C)C + C=C[O] | 46.5
C-C: C=CC=C[CH]OC=C + tert-butyl radical, C[C](C)C | 66.1
C-H: C=CC=C[C](OC=C)C(C)(C)C + hydrogen atom, [H] | 79.1
C-C: C=CC=CC(OC=C)[C](C)C + methyl radical, [CH3] | 86.8
C-C: [CH]=CC=C + C=CO[CH]C(C)(C)C | 99.2
C-O: C=CC=CC([O])C(C)(C)C + vinyl radical, [CH]=C | 101.2
C-H: C=[C]C=CC(OC=C)C(C)(C)C + hydrogen atom, [H] | 101.3
C-H: C=C[C]=CC(OC=C)C(C)(C)C + hydrogen atom, [H] | 101.6
C-H: [CH2]C(C)(C)C(C=CC=C)OC=C + hydrogen atom, [H] | 102.6
C-H: C=[C]OC(C=CC=C)C(C)(C)C + hydrogen atom, [H] | 108.8
C-H: C=CC=[C]C(OC=C)C(C)(C)C + hydrogen atom, [H] | 109.3
C-H: [CH]=CC=CC(OC=C)C(C)(C)C + hydrogen atom, [H] | 111.8
C-H: [CH]=COC(C=CC=C)C(C)(C)C + hydrogen atom, [H] | 112.5
C-C: vinyl radical, [CH]=C + [CH]=CC(OC=C)C(C)(C)C | 116.8

CN(c1ccc2ncccc2c1)c1c[nH]cn1:

C-N: methyl radical, [CH3] + c1cnc2ccc([N]c3c[nH]cn3)cc2c1 | 63.7
N-H: CN(C1=C[N]C=N1)c1ccc2ncccc2c1 + hydrogen atom, [H] | 81.4
C-N: C[N]c1c[nH]cn1 + [c]1ccc2ncccc2c1 | 85.5
C-H: [CH2]N(c1ccc2ncccc2c1)c1c[nH]cn1 + hydrogen atom, [H] | 92.1
C-N: C[N]c1ccc2ncccc2c1 + [c]1c[nH]cn1 | 92.5
C-H: CN(c1ccc2n[c]ccc2c1)c1c[nH]cn1 + hydrogen atom, [H] | 106.4
C-H: CN(c1[c]cc2ncccc2c1)c1c[nH]cn1 + hydrogen atom, [H] | 111.2
C-H: CN(c1ccc2ncc[c]c2c1)c1c[nH]cn1 + hydrogen atom, [H] | 112.3
C-H: CN(c1[c]c2cccnc2cc1)c1c[nH]cn1 + hydrogen atom, [H] | 112.6
C-H: CN(c1ccc2ncccc2c1)c1[c][nH]cn1 + hydrogen atom, [H] | 112.9
C-H: CN(c1ccc2nc[c]cc2c1)c1c[nH]cn1 + hydrogen atom, [H] | 113.1
C-H: CN(c1c[c]c2ncccc2c1)c1c[nH]cn1 + hydrogen atom, [H] | 114.4
C-H: CN(c1ccc2ncccc2c1)c1c[nH][c]n1 + hydrogen atom, [H] | 116.9

CC(C)(C)C=C(C(F)F)C1CC1:

C-C: methyl radical, [CH3] + C[C](C)C=C(C(F)F)C1CC1 | 71.3
C-H: CC(C)(C)C=C([C](F)F)C1CC1 + hydrogen atom, [H] | 93.7
C-H: CC(C)(C)C=C([C]1CC1)C(F)F + hydrogen atom, [H] | 94.8
C-C: tert-butyl radical, C[C](C)C + [CH]=C(C(F)F)C1CC1 | 95.7
C-C: CC(C)(C)C=[C]C1CC1 + F[CH]F | 97.5
C-H: [CH2]C(C)(C)C=C(C(F)F)C1CC1 + hydrogen atom, [H] | 100.9
C-F: CC(C)(C)C=C([CH]F)C1CC1 + fluorine atom, [F] | 106.8
C-H: CC(C)(C)[C]=C(C(F)F)C1CC1 + hydrogen atom, [H] | 107.0
C-C: CC(C)(C)C=[C]C(F)F + [CH]1CC1 | 107.2
C-H: CC(C)(C)C=C(C(F)F)C1[CH]C1 + hydrogen atom, [H] | 109.2

CC(=O)C1CCC(C(F)(F)F)C1:

C-C: acetyl radical, C[C]=O + FC(F)(F)C1C[CH]CC1 | 80.2
C-C: methyl radical, [CH3] + O=[C]C1CCC(C(F)(F)F)C1 | 84.6
C-H: CC(=O)[C]1CCC(C(F)(F)F)C1 + hydrogen atom, [H] | 87.3
C-H: CC(=O)C1[CH]CC(C(F)(F)F)C1 + hydrogen atom, [H] | 96.1
C-H: [CH2]C(=O)C1CCC(C(F)(F)F)C1 + hydrogen atom, [H] | 96.7
C-H: CC(=O)C1[CH]C(C(F)(F)F)CC1 + hydrogen atom, [H] | 97.1
C-H: CC(=O)C1C[CH]C(C(F)(F)F)C1 + hydrogen atom, [H] | 97.3
C-H: CC(=O)C1CC[C](C(F)(F)F)C1 + hydrogen atom, [H] | 98.1
C-C: CC(=O)C1C[CH]CC1 + F[C](F)F | 98.7
C-F: CC(=O)C1CCC([C](F)F)C1 + fluorine atom, [F] | 127.3

CC(C)C1CC(C=O)CCC1N(C)C:

C-N: C[N]C1CCC(C=O)CC1C(C)C + methyl radical, [CH3] | 76.8
C-N: CC(C)C1[CH]CCC(C=O)C1 + C[N]C | 77.4
C-C: CC(C)C1C[CH]CCC1N(C)C + formyl radical, [CH]=O | 83.0
C-C: isopropyl radical, C[CH]C + CN(C)C1[CH]CC(C=O)CC1 | 85.7
C-H: CC(C)C1C[C](C=O)CCC1N(C)C + hydrogen atom, [H] | 86.6
C-C: methyl radical, [CH3] + C[CH]C1CC(C=O)CCC1N(C)C | 87.5
C-H: CC(C)C1CC([C]=O)CCC1N(C)C + hydrogen atom, [H] | 89.2
C-H: [CH2]N(C)C1CCC(C=O)CC1C(C)C + hydrogen atom, [H] | 90.8
C-H: CC(C)C1CC(C=O)CC[C]1N(C)C + hydrogen atom, [H] | 93.8
C-H: C[C](C)C1CC(C=O)CCC1N(C)C + hydrogen atom, [H] | 95.4
C-H: CC(C)[C]1CC(C=O)CCC1N(C)C + hydrogen atom, [H] | 96.9
C-H: CC(C)C1[CH]C(C=O)CCC1N(C)C + hydrogen atom, [H] | 98.7
C-H: CC(C)C1CC(C=O)C[CH]C1N(C)C + hydrogen atom, [H] | 99.5
C-H: CC(C)C1CC(C=O)[CH]CC1N(C)C + hydrogen atom, [H] | 99.7
C-H: [CH2]C(C)C1CC(C=O)CCC1N(C)C + hydrogen atom, [H] | 101.1

CNC(=O)C1(F)C(F)OC1Br:

C-Br: CNC(=O)C1(F)[CH]OC1F + bromine atom, [Br] | 67.6
C-C: CN[C]=O + F[C]1C(F)OC1Br | 90.5
C-H: [CH2]NC(=O)C1(F)C(F)OC1Br + hydrogen atom, [H] | 95.2
C-H: CNC(=O)C1(F)[C](Br)OC1F + hydrogen atom, [H] | 96.5
C-N: methyl radical, [CH3] + [NH]C(=O)C1(F)C(F)OC1Br | 100.1
C-H: CNC(=O)C1(F)[C](F)OC1Br + hydrogen atom, [H] | 100.6
C-N: C[NH] + O=[C]C1(F)C(F)OC1Br | 102.7
C-F: CNC(=O)[C]1C(F)OC1Br + fluorine atom, [F] | 108.8
C-F: CNC(=O)C1(F)[CH]OC1Br + fluorine atom, [F] | 115.7

C=CC1CCCCCCC1:

C-H: C=C[C]1CCCCCCC1 + hydrogen atom, [H] | 79.0
C-H: C=CC1CC[CH]CCCC1 + hydrogen atom, [H] | 94.3
C-H: C=CC1[CH]CCCCCC1 + hydrogen atom, [H] | 94.9
C-H: C=CC1C[CH]CCCCC1 + hydrogen atom, [H] | 95.5
C-C: vinyl radical, [CH]=C + [CH]1CCCCCCC1 | 95.9
C-H: C=CC1CCC[CH]CCC1 + hydrogen atom, [H] | 96.0
C-H: C=[C]C1CCCCCCC1 + hydrogen atom, [H] | 107.1
C-H: [CH]=CC1CCCCCCC1 + hydrogen atom, [H] | 110.4